Calculated enthalpies of homolysis (isolated molecules, 298.15 K, some bonds left out, ±2 kJ/mol):

NC(=O)CC=C=O:

bond: radicals formed, enthalpy of homolysis (kJ/mol)
C-C: N[C]=O + [CH2]C=C=O, 313
C-H: NC(=O)[CH]C=C=O + hydrogen atom ([H]), 339
C-C: [CH2]C(N)=O + [CH]=C=O, 367
C-N: amino radical ([NH2]) + O=[C]CC=C=O, 411
C-H: NC(=O)C[C]=C=O + hydrogen atom ([H]), 416
N-H: [NH]C(=O)CC=C=O + hydrogen atom ([H]), 467

O=C(O)c1cccc2ccc(C3CC3)cc12:

C-H: O=C(O)c1cccc2ccc([C]3CC3)cc12 + hydrogen atom ([H]), 404
C-C: O=[C]O + [c]1cccc2ccc(C3CC3)cc12, 439
C-O: O=[C]c1cccc2ccc(C3CC3)cc12 + hydroxyl radical ([OH]), 448
O-H: [O]C(=O)c1cccc2ccc(C3CC3)cc12 + hydrogen atom ([H]), 452
C-H: O=C(O)c1cccc2ccc(C3[CH]C3)cc12 + hydrogen atom ([H]), 453
C-H: O=C(O)c1cccc2ccc(C3CC3)[c]c12 + hydrogen atom ([H]), 466
C-H: O=C(O)c1cccc2c[c]c(C3CC3)cc12 + hydrogen atom ([H]), 469
C-H: O=C(O)c1[c]ccc2ccc(C3CC3)cc12 + hydrogen atom ([H]), 472
C-H: O=C(O)c1cc[c]c2ccc(C3CC3)cc12 + hydrogen atom ([H]), 472
C-H: O=C(O)c1cccc2[c]cc(C3CC3)cc12 + hydrogen atom ([H]), 473
C-C: O=C(O)c1cccc2cc[c]cc12 + [CH]1CC1, 473
C-H: O=C(O)c1c[c]cc2ccc(C3CC3)cc12 + hydrogen atom ([H]), 474

NC(=O)c1ccccc1O:

O-H: NC(=O)c1ccccc1[O] + hydrogen atom ([H]), 380
C-N: amino radical ([NH2]) + O=[C]c1ccccc1O, 421
C-C: N[C]=O + Oc1[c]cccc1, 452
C-H: NC(=O)c1[c]cccc1O + hydrogen atom ([H]), 461
N-H: [NH]C(=O)c1ccccc1O + hydrogen atom ([H]), 468
C-H: NC(=O)c1cc[c]cc1O + hydrogen atom ([H]), 471
C-H: NC(=O)c1c[c]ccc1O + hydrogen atom ([H]), 477
C-H: NC(=O)c1ccc[c]c1O + hydrogen atom ([H]), 482
C-O: NC(=O)c1[c]cccc1 + hydroxyl radical ([OH]), 487

CC(=O)COC(=O)c1cccc(Cl)c1:

C-C: acetyl radical (C[C]=O) + [CH2]OC(=O)c1cccc(Cl)c1, 341
C-O: [CH2]C(C)=O + [O]C(=O)c1cccc(Cl)c1, 345
C-C: methyl radical ([CH3]) + O=[C]COC(=O)c1cccc(Cl)c1, 358
C-H: CC(=O)[CH]OC(=O)c1cccc(Cl)c1 + hydrogen atom ([H]), 378
C-H: [CH2]C(=O)COC(=O)c1cccc(Cl)c1 + hydrogen atom ([H]), 404
C-Cl: CC(=O)COC(=O)c1c[c]ccc1 + chlorine atom ([Cl]), 405
C-O: CC(=O)C[O] + O=[C]c1cccc(Cl)c1, 417
C-C: CC(=O)CO[C]=O + Clc1c[c]ccc1, 455
C-H: CC(=O)COC(=O)c1c[c]cc(Cl)c1 + hydrogen atom ([H]), 474
C-H: CC(=O)COC(=O)c1cc[c]c(Cl)c1 + hydrogen atom ([H]), 479
C-H: CC(=O)COC(=O)c1[c]ccc(Cl)c1 + hydrogen atom ([H]), 480
C-H: CC(=O)COC(=O)c1[c]c(Cl)ccc1 + hydrogen atom ([H]), 483

O=[N+]([O-])C1CC(C2CC2)CO1:

C-N: O=[N+][O-] + [CH]1CC(C2CC2)CO1, 253
C-H: O=[N+]([O-])[C]1CC(C2CC2)CO1 + hydrogen atom ([H]), 384
C-H: O=[N+]([O-])C1C[C](C2CC2)CO1 + hydrogen atom ([H]), 400
C-H: O=[N+]([O-])C1CC(C2CC2)[CH]O1 + hydrogen atom ([H]), 404
C-C: O=[N+]([O-])C1C[CH]CO1 + [CH]1CC1, 409
C-H: O=[N+]([O-])C1[CH]C(C2CC2)CO1 + hydrogen atom ([H]), 417
C-H: O=[N+]([O-])C1CC([C]2CC2)CO1 + hydrogen atom ([H]), 448
C-H: O=[N+]([O-])C1CC(C2[CH]C2)CO1 + hydrogen atom ([H]), 457

O=C(CC1CO1)Oc1ccccc1:

C-O: O=[C]CC1CO1 + phenoxy radical ([O]c1ccccc1), 320
C-C: [CH2]C(=O)Oc1ccccc1 + [CH]1CO1, 383
C-H: O=C([CH]C1CO1)Oc1ccccc1 + hydrogen atom ([H]), 387
C-O: [O]C(=O)CC1CO1 + phenyl radical ([c]1ccccc1), 422
C-H: O=C(C[C]1CO1)Oc1ccccc1 + hydrogen atom ([H]), 429
C-H: O=C(CC1[CH]O1)Oc1ccccc1 + hydrogen atom ([H]), 433
C-H: O=C(CC1CO1)Oc1c[c]ccc1 + hydrogen atom ([H]), 473
C-H: O=C(CC1CO1)Oc1cc[c]cc1 + hydrogen atom ([H]), 474
C-H: O=C(CC1CO1)Oc1[c]cccc1 + hydrogen atom ([H]), 475